Electron affinities of radicals, calculated (isolated molecules, 298.15 K, ±0.4 kcal/mol)

radical	anion	electron affinity (kcal/mol)
N#C[CH]C(O)CF	N#C[CH-]C(O)CF	47.6
N#CCC([O])CF	N#CCC([O-])CF	67.5